Dissociation curves (computed, gas phase, molecules kept rigid in the shapes that they have in contact, zero with the same shapes far apart, ±0.4 kJ/mol)

CC(=O)[C@@H](C)F and ethylene, C=C, C···C:

distance (Å)	energy (kJ/mol)
3.07	-5
3.27	-10
3.47	-11
3.67	-10
3.87	-9
4.17	-7
4.47	-5
4.97	-3
5.47	-2
6.47	-1
7.47	0
9.47	0

N#CCBr and water, O, C···O:

distance (Å)	energy (kJ/mol)
2.55	-10
2.75	-20
2.95	-22
3.15	-21
3.35	-19
3.65	-15
3.95	-11
4.45	-7
4.95	-5
5.95	-3
6.95	-2
8.95	-1

C/C(O)=C/C=O and ethylene, C=C, O···C:

distance (Å)	energy (kJ/mol)
2.99	-3
3.19	-8
3.39	-9
3.59	-9
3.79	-7
4.09	-5
4.39	-4
4.89	-2
5.39	-1
6.39	-1
7.39	0
9.39	0

dimethyl sulfoxide, CS(C)=O and glyoxal, O=CC=O, O···C:

distance (Å)	energy (kJ/mol)
2.19	-21
2.39	-34
2.59	-37
2.79	-35
2.99	-31
3.29	-24
3.59	-18
4.09	-11
4.59	-7
5.59	-3
6.59	-1
8.59	0

BrC1C=CC=C1 and hydrogen sulfide, S, Br···S:

distance (Å)	energy (kJ/mol)
3.80	-9
4.00	-12
4.20	-13
4.40	-13
4.60	-12
4.90	-10
5.20	-8
5.70	-5
6.20	-4
7.20	-2
8.20	-1
10.20	0

formate, O=C[O-] and butane, CCCC, O···C:

distance (Å)	energy (kJ/mol)
2.98	-26
3.18	-36
3.38	-38
3.58	-37
3.78	-34
4.08	-28
4.38	-23
4.88	-16
5.38	-11
6.38	-5
7.38	-3
9.38	-1